# Computed tautomers (gas phase, 298.15 K, from a machine-learned potential, ±2 kJ/mol)

tautomer A: tautomer B; ΔH (A to B) (kJ/mol); ΔG (A to B) (kJ/mol)
N=C(O)C(Br)Cc1ccc(C(F)(F)F)cc1: NC(=O)C(Br)Cc1ccc(C(F)(F)F)cc1; -55.4; -56.4
NC(O)=C(Br)Cc1ccc(C(F)(F)F)cc1: NC(=O)C(Br)Cc1ccc(C(F)(F)F)cc1; -94.1; -92.6
NCCC(Br)=C(O)O: NCCC(Br)C(=O)O; -78.2; -78.2
Nc1ccc(C(Br)CC=C(O)O)cc1: Nc1ccc(C(Br)CCC(=O)O)cc1; -104.4; -105.7
OC(O)=CC(Br)CC(F)(F)F: O=C(O)CC(Br)CC(F)(F)F; -95.0; -91.7
OC(O)=CC(Br)CC(F)F: O=C(O)CC(Br)CC(F)F; -97.5; -95.7
OC(O)=CC(Br)c1ccco1: O=C(O)CC(Br)c1ccco1; -93.7; -95.2
OC=CC(Br)OC(F)(F)F: O=CCC(Br)OC(F)(F)F; -30.3; -31.8
OC=CC(Br)c1cccs1: O=CCC(Br)c1cccs1; -33.1; -33.3